Bond dissociation enthalpies of [N-]=[N+]=NC(=O)CC(N)=O (computed, gas phase, 298.15 K, ±0.02 eV)

bond,radicals formed,bond dissociation enthalpy (eV)
C-N,[N]=[N+]=[N-] + NC(=O)C[C]=O,3.421
C-C,[CH2]C(=O)N=[N+]=[N-] + N[C]=O,3.577
C-C,[N-]=[N+]=N[C]=O + [CH2]C(N)=O,3.754
C-H,[N-]=[N+]=NC(=O)[CH]C(N)=O + [H],3.987
C-N,[N-]=[N+]=NC(=O)C[C]=O + [NH2],4.408
N-H,[N-]=[N+]=NC(=O)CC([NH])=O + [H],4.965